# Deprotonation enthalpies (computed, isolated molecules, 298.15 K, from a machine-learned potential, ±0.5 kcal/mol)

## C#CC1C=CC([N+](=O)[O-])C=C1

ion formed	atom	deprotonation enthalpy (kcal/mol)
C#CC1C=C[C-]([N+](=O)[O-])C=C1	C	331.3
[C-]#CC1C=CC([N+](=O)[O-])C=C1	C	368.3

## C#CC1C=CC(c2ccc([N+](=O)[O-])cc2)C=C1

ion formed	atom	deprotonation enthalpy (kcal/mol)
[C-]#CC1C=CC(c2ccc([N+](=O)[O-])cc2)C=C1	C	367.3

## C#CC1C=CCC=C1

ion formed	atom	deprotonation enthalpy (kcal/mol)
[C-]#CC1C=CCC=C1	C	377.9

## C#CCC1C=CC(B(O)O)C=C1

ion formed	atom	deprotonation enthalpy (kcal/mol)
C#CCC1C=CC(B([O-])O)C=C1	O	353.4
[C-]#CCC1C=CC(B(O)O)C=C1	C	363.5

## C#CCC1C=CC(C#CC)C=C1

ion formed	atom	deprotonation enthalpy (kcal/mol)
[C-]#CCC1C=CC(C#CC)C=C1	C	376.9

## C=C(C)C1C=CC(C#N)C=C1

ion formed	atom	deprotonation enthalpy (kcal/mol)
C=C(C)C1C=C[C-](C#N)C=C1	C	341.2